**Calculated reaction enthalpies from bond strengths (isolated molecules, 298.15 K, bond dissociation enthalpies in kcal/mol, ±0.5 kcal/mol)**

Nc1cccc(C(=O)CCl)c1 + ammonia, N -> Nc1cccc(C(=O)C(N)Cl)c1 + hydrogen, [H][H]: ΔH 10.4 kcal/mol
  broken: C-H in Nc1cccc(C(=O)CCl)c1 90.0, N-H in ammonia, N 107.2
  formed: C-N in Nc1cccc(C(=O)C(N)Cl)c1 82.7, H-H in hydrogen, [H][H] 104.1